## Bond dissociation enthalpies of N#CC1CCC(N)CC1, calculated (isolated molecules, 298.15 K, from a machine-learned potential, ±0.5 kcal/mol)

bond	radicals formed	bond dissociation enthalpy (kcal/mol)
C-C	[C]#N + NC1CC[CH]CC1	120.7
C-N	N#CC1CC[CH]CC1 + amino radical, [NH2]	86.8
C-H	N#C[C]1CCC(N)CC1 + hydrogen atom, [H]	90.8
C-H	N#CC1[CH]CC(N)CC1 + hydrogen atom, [H]	100.2
C-H	N#CC1C[CH]C(N)CC1 + hydrogen atom, [H]	100.3
C-H	N#CC1CC[C](N)CC1 + hydrogen atom, [H]	91.2
N-H	N#CC1CCC([NH])CC1 + hydrogen atom, [H]	101.1